Effects of one substituent, computed (isolated molecules, 298.15 K, ±2 kJ/mol)

Bond dissociation enthalpy:

substituent	molecule	product	bond dissociation enthalpy (kJ/mol)
carbamoyl	COC(=O)NCC(N)=O	CO[C]=O + [NH]CC(N)=O	421.2
ethynyl	C#CCNC(=O)OC	C#CC[NH] + CO[C]=O	423.3
H	CNC(=O)OC	C[NH] + CO[C]=O	424.5
cyano	COC(=O)NCC#N	CO[C]=O + N#CC[NH]	424.6
nitro	COC(=O)NC[N+](=O)[O-]	CO[C]=O + [NH]C[N+](=O)[O-]	424.7
fluoro	COC(=O)NCF	CO[C]=O + [NH]CF	424.8
carboxy	COC(=O)NCC(=O)O	CO[C]=O + [NH]CC(=O)O	424.9
hydroxymethyl	COC(=O)NCCO	CO[C]=O + [NH]CCO	425.1
methoxycarbonyl	COC(=O)CNC(=O)OC	COC(=O)C[NH] + CO[C]=O	425.2
methyl	CCNC(=O)OC	CC[NH] + CO[C]=O	425.5
chloro	COC(=O)NCCl	CO[C]=O + [NH]CCl	425.6
ethyl	CCCNC(=O)OC	CCC[NH] + CO[C]=O	425.6
mercapto	COC(=O)NCS	CO[C]=O + [NH]CS	425.6
tert-butyl	COC(=O)NCC(C)(C)C	CO[C]=O + CC(C)(C)C[NH]	425.7
cyclopropyl	COC(=O)NCC1CC1	CO[C]=O + [NH]CC1CC1	425.9
isopropyl	COC(=O)NCC(C)C	CO[C]=O + CC(C)C[NH]	426.0
vinyl	C=CCNC(=O)OC	C=CC[NH] + CO[C]=O	426.2
methylthio	COC(=O)NCSC	CO[C]=O + CSC[NH]	426.3
dimethylamino	COC(=O)NCN(C)C	CO[C]=O + CN(C)C[NH]	426.6
aminomethyl	COC(=O)NCCN	CO[C]=O + [NH]CCN	426.8
bromo	COC(=O)NCBr	CO[C]=O + [NH]CBr	426.9
phenyl	COC(=O)NCc1ccccc1	CO[C]=O + [NH]Cc1ccccc1	427.2
amino	COC(=O)NCN	CO[C]=O + [NH]CN	427.5
formyl	COC(=O)NCC=O	CO[C]=O + [NH]CC=O	427.6
acetyl	COC(=O)NCC(C)=O	CO[C]=O + CC(=O)C[NH]	428.0
trifluoromethyl	COC(=O)NCC(F)(F)F	CO[C]=O + [NH]CC(F)(F)F	428.5
methoxy	COCNC(=O)OC	COC[NH] + CO[C]=O	429.8
benzyl	COC(=O)NCCc1ccccc1	CO[C]=O + [NH]CCc1ccccc1	430.3
methylsulfonyl	COC(=O)NCS(C)(=O)=O	CO[C]=O + CS(=O)(=O)C[NH]	430.4
hydroxy	COC(=O)NCO	CO[C]=O + [NH]CO	431.1
acetamido	COC(=O)NCNC(C)=O	CO[C]=O + CC(=O)NC[NH]	435.9
acetoxy	COC(=O)NCOC(C)=O	CO[C]=O + CC(=O)OC[NH]	436.1

Deprotonation enthalpy:

substituent	molecule	product	deprotonation enthalpy (kJ/mol)
carboxy	NC(C(=O)OCC(=O)O)C1CC1	N[C-](C(=O)OCC(=O)O)C1CC1	1451.3
methylsulfonyl	CS(=O)(=O)COC(=O)C(N)C1CC1	CS(=O)(=O)COC(=O)[C-](N)C1CC1	1469.0
nitro	NC(C(=O)OC[N+](=O)[O-])C1CC1	N[C-](C(=O)OC[N+](=O)[O-])C1CC1	1481.1
carbamoyl	NC(=O)COC(=O)C(N)C1CC1	NC(=O)COC(=O)[C-](N)C1CC1	1487.2
cyano	N#CCOC(=O)C(N)C1CC1	N#CCOC(=O)[C-](N)C1CC1	1493.1
chloro	NC(C(=O)OCCl)C1CC1	N[C-](C(=O)OCCl)C1CC1	1495.1
hydroxymethyl	NC(C(=O)OCCO)C1CC1	N[C-](C(=O)OCCO)C1CC1	1501.1
trifluoromethyl	NC(C(=O)OCC(F)(F)F)C1CC1	N[C-](C(=O)OCC(F)(F)F)C1CC1	1504.6
acetyl	CC(=O)COC(=O)C(N)C1CC1	CC(=O)COC(=O)[C-](N)C1CC1	1505.7
formyl	NC(C(=O)OCC=O)C1CC1	N[C-](C(=O)OCC=O)C1CC1	1505.9
fluoro	NC(C(=O)OCF)C1CC1	N[C-](C(=O)OCF)C1CC1	1507.4
acetoxy	CC(=O)OCOC(=O)C(N)C1CC1	CC(=O)OCOC(=O)[C-](N)C1CC1	1512.2
mercapto	NC(C(=O)OCS)C1CC1	N[C-](C(=O)OCS)C1CC1	1514.6
methylthio	CSCOC(=O)C(N)C1CC1	CSCOC(=O)[C-](N)C1CC1	1516.8
methoxy	COCOC(=O)C(N)C1CC1	COCOC(=O)[C-](N)C1CC1	1522.1
methoxycarbonyl	COC(=O)COC(=O)C(N)C1CC1	COC(=O)COC(=O)[C-](N)C1CC1	1528.6
ethynyl	C#CCOC(=O)C(N)C1CC1	C#CCOC(=O)[C-](N)C1CC1	1529.3
phenyl	NC(C(=O)OCc1ccccc1)C1CC1	N[C-](C(=O)OCc1ccccc1)C1CC1	1531.3
benzyl	NC(C(=O)OCCc1ccccc1)C1CC1	N[C-](C(=O)OCCc1ccccc1)C1CC1	1531.7
aminomethyl	NCCOC(=O)C(N)C1CC1	NCCOC(=O)[C-](N)C1CC1	1531.8
dimethylamino	CN(C)COC(=O)C(N)C1CC1	CN(C)COC(=O)[C-](N)C1CC1	1532.8
vinyl	C=CCOC(=O)C(N)C1CC1	C=CCOC(=O)[C-](N)C1CC1	1540.3
isopropyl	CC(C)COC(=O)C(N)C1CC1	CC(C)COC(=O)[C-](N)C1CC1	1540.4
tert-butyl	CC(C)(C)COC(=O)C(N)C1CC1	CC(C)(C)COC(=O)[C-](N)C1CC1	1542.3
amino	NCOC(=O)C(N)C1CC1	NCOC(=O)[C-](N)C1CC1	1542.6
acetamido	CC(=O)NCOC(=O)C(N)C1CC1	CC(=O)NCOC(=O)[C-](N)C1CC1	1544.0
methyl	CCOC(=O)C(N)C1CC1	CCOC(=O)[C-](N)C1CC1	1547.1
ethyl	CCCOC(=O)C(N)C1CC1	CCCOC(=O)[C-](N)C1CC1	1548.4
cyclopropyl	NC(C(=O)OCC1CC1)C1CC1	N[C-](C(=O)OCC1CC1)C1CC1	1548.5
H	COC(=O)C(N)C1CC1	COC(=O)[C-](N)C1CC1	1550.0

substituent	molecule	product	deprotonation enthalpy (kJ/mol)
nitro	NC(=O)CNC(=O)C(N)[N+](=O)[O-]	NC(=O)CNC(=O)[C-](N)[N+](=O)[O-]	1358.1
formyl	NC(=O)CNC(=O)C(N)C=O	NC(=O)CNC(=O)[C-](N)C=O	1385.3
carboxy	NC(=O)CNC(=O)C(N)C(=O)O	NC(=O)CNC(=O)[C-](N)C(=O)O	1387.7
acetyl	CC(=O)C(N)C(=O)NCC(N)=O	CC(=O)[C-](N)C(=O)NCC(N)=O	1400.9
cyano	N#CC(N)C(=O)NCC(N)=O	N#C[C-](N)C(=O)NCC(N)=O	1402.6
methoxycarbonyl	COC(=O)C(N)C(=O)NCC(N)=O	COC(=O)[C-](N)C(=O)NCC(N)=O	1412.5
carbamoyl	NC(=O)CNC(=O)C(N)C(N)=O	NC(=O)CNC(=O)[C-](N)C(N)=O	1423.1
methylsulfonyl	CS(=O)(=O)C(N)C(=O)NCC(N)=O	CS(=O)(=O)[C-](N)C(=O)NCC(N)=O	1426.9
ethynyl	C#CC(N)C(=O)NCC(N)=O	C#C[C-](N)C(=O)NCC(N)=O	1450.2
vinyl	C=CC(N)C(=O)NCC(N)=O	C=C[C-](N)C(=O)NCC(N)=O	1452.2
trifluoromethyl	NC(=O)CNC(=O)C(N)C(F)(F)F	NC(=O)CNC(=O)[C-](N)C(F)(F)F	1452.6
phenyl	NC(=O)CNC(=O)C(N)c1ccccc1	NC(=O)CNC(=O)[C-](N)c1ccccc1	1459.8
4-fluorophenyl	NC(=O)CNC(=O)C(N)c1ccc(F)cc1	NC(=O)CNC(=O)[C-](N)c1ccc(F)cc1	1461.1
mercapto	NC(=O)CNC(=O)C(N)S	NC(=O)CNC(=O)[C-](N)S	1484.4
methylthio	CSC(N)C(=O)NCC(N)=O	CS[C-](N)C(=O)NCC(N)=O	1485.6
2-oxopropyl	CC(=O)CC(N)C(=O)NCC(N)=O	CC(=O)C[C-](N)C(=O)NCC(N)=O	1486.0
acetamido	CC(=O)NC(N)C(=O)NCC(N)=O	CC(=O)N[C-](N)C(=O)NCC(N)=O	1496.4
hydroxymethyl	NC(=O)CNC(=O)C(N)CO	NC(=O)CNC(=O)[C-](N)CO	1497.2
chloro	NC(=O)CNC(=O)C(N)Cl	NC(=O)CNC(=O)[C-](N)Cl	1498.5
phenoxy	NC(=O)CNC(=O)C(N)Oc1ccccc1	NC(=O)CNC(=O)[C-](N)Oc1ccccc1	1501.0
benzyl	NC(=O)CNC(=O)C(N)Cc1ccccc1	NC(=O)CNC(=O)[C-](N)Cc1ccccc1	1506.8
acetoxy	CC(=O)OC(N)C(=O)NCC(N)=O	CC(=O)O[C-](N)C(=O)NCC(N)=O	1509.3
aminomethyl	NCC(N)C(=O)NCC(N)=O	NC[C-](N)C(=O)NCC(N)=O	1518.3
dimethylamino	CN(C)C(N)C(=O)NCC(N)=O	CN(C)[C-](N)C(=O)NCC(N)=O	1520.6
hydroxy	NC(=O)CNC(=O)C(N)O	NC(=O)CNC(=O)[C-](N)O	1524.0
cyclopropyl	NC(=O)CNC(=O)C(N)C1CC1	NC(=O)CNC(=O)[C-](N)C1CC1	1525.3
isopropyl	CC(C)C(N)C(=O)NCC(N)=O	CC(C)[C-](N)C(=O)NCC(N)=O	1526.1
methyl	CC(N)C(=O)NCC(N)=O	C[C-](N)C(=O)NCC(N)=O	1526.6
H	NCC(=O)NCC(N)=O	N[CH-]C(=O)NCC(N)=O	1526.9
amino	NC(=O)CNC(=O)C(N)N	NC(=O)CNC(=O)[C-](N)N	1527.3
fluoro	NC(=O)CNC(=O)C(N)F	NC(=O)CNC(=O)[C-](N)F	1527.3
ethyl	CCC(N)C(=O)NCC(N)=O	CC[C-](N)C(=O)NCC(N)=O	1527.8
tert-butyl	CC(C)(C)C(N)C(=O)NCC(N)=O	CC(C)(C)[C-](N)C(=O)NCC(N)=O	1528.7
methoxy	COC(N)C(=O)NCC(N)=O	CO[C-](N)C(=O)NCC(N)=O	1530.3